Computed bonds broken and formed (isolated molecules, 298.15 K, bond dissociation enthalpies in kcal/mol, ±0.5 kcal/mol)

O=C1CCC(CCO)N1 + chloromethane (CCl) -> CC(CO)C1CCC(=O)N1 + hydrogen chloride (Cl): ΔH -8.6 kcal/mol
  broken: C-H in O=C1CCC(CCO)N1 101.8, C-Cl in chloromethane (CCl) 83.6
  formed: C-C in CC(CO)C1CCC(=O)N1 91.0, H-Cl in hydrogen chloride (Cl) 103.0

O=C1CCC([N+](=O)[O-])N1 + chlorine (ClCl) -> hydrogen chloride (Cl) + O=C1CCC(Cl)([N+](=O)[O-])N1: ΔH -25.5 kcal/mol
  broken: H-C in O=C1CCC([N+](=O)[O-])N1 87.0, Cl-Cl in chlorine (ClCl) 57.8
  formed: H-Cl in hydrogen chloride (Cl) 103.0, C-Cl in O=C1CCC(Cl)([N+](=O)[O-])N1 67.3

O=C1CCC([SiH3])N1 + hydrogen chloride (Cl) -> O=C1CCC([SiH3])(Cl)N1 + hydrogen ([H][H]): ΔH 10.1 kcal/mol
  broken: C-H in O=C1CCC([SiH3])N1 85.5, Cl-H in hydrogen chloride (Cl) 103.0
  formed: C-Cl in O=C1CCC([SiH3])(Cl)N1 74.3, H-H in hydrogen ([H][H]) 104.1